Distorted molecules, calculated positions (Å) and forces (eV/Å, ±0.009). Atoms in the order of the SMILES, hydrogens last

COC[C@H]1C=C(CC(=O)O)C1

Energy above the relaxed shape: 3.809 eV

atom  x (Å)   y (Å)   z (Å)   Fx (eV/Å)  Fy (eV/Å)  Fz (eV/Å)
C1    0.156   2.803   -1.117  1.403      -2.196     4.974
O2    0.166   1.466   -0.427  3.594      0.571      -0.634
C3    1.735   1.031   -0.230  -5.731     1.326      2.528
C4    1.674   -0.318  0.334   -0.197     -2.393     -0.885
C5    0.633   -0.669  1.354   6.056      7.831      7.619
C6    -0.093  -1.354  0.667   -7.457     -5.943     -3.720
C7    -1.470  -1.897  0.953   0.895      -2.508     -1.664
C8    -2.568  -1.135  0.367   -5.789     0.299      -5.845
O9    -3.696  -1.680  -0.005  4.949      2.455      2.635
O10   -2.292  0.132   -0.237  -0.365     -2.717     2.118
C11   0.767   -1.398  -0.485  -0.365     4.462      -4.463
H12   0.578   3.553   -0.406  0.344      -0.432     -1.271
H13   -0.827  2.930   -1.111  -4.293     1.152      -0.101
H14   0.409   2.675   -2.087  1.839      0.158      -2.834
H15   2.151   1.062   -1.132  1.684      0.108      -3.762
H16   2.058   1.852   0.376   0.606      0.050      0.685
H17   2.680   -0.698  0.467   0.267      -0.090     0.379
H18   0.566   -0.151  2.345   -0.274     -0.964     -0.749
H19   -1.638  -1.985  1.976   -0.112     -0.059     1.934
H20   -1.649  -2.975  0.535   0.549      1.912      0.689
H21   -1.368  0.306   -0.012  0.266      0.746      -0.244
H22   0.437   -1.091  -1.611  -0.034     0.185      2.733
H23   1.222   -2.229  -0.784  2.165      -3.953     -0.123

CC(=O)Nc1cc(N(C)C)n[nH]1

Energy above the relaxed shape: 5.780 eV

atom  x (Å)   y (Å)   z (Å)   Fx (eV/Å)  Fy (eV/Å)  Fz (eV/Å)
C1    0.887   -3.395  3.018   12.182     3.033      1.158
C2    1.259   -2.045  2.375   -6.876     -2.884     -2.602
O3    2.237   -1.440  2.403   3.505      2.020      0.776
N4    0.085   -1.645  1.456   3.230      -1.889     3.680
C5    0.124   -0.529  0.722   -8.143     -4.239     -3.871
C6    -0.880  -0.174  -0.352  9.202      5.115      3.470
C7    -0.212  1.149   -0.676  -1.137     0.345      -1.132
N8    -0.878  2.103   -1.600  -0.446     -3.775     1.271
C9    -0.088  3.004   -2.337  6.558      -2.011     6.656
C10   -1.788  1.437   -2.555  2.254      -5.996     4.254
N11   1.053   1.398   0.001   -5.470     -1.177     -3.412
N12   1.070   0.223   0.709   5.357      6.490      -0.416
H13   1.757   -4.146  2.689   -1.862     1.532      0.460
H14   0.083   -3.765  2.815   -9.139     -3.718     -2.392
H15   1.070   -3.323  4.063   -0.168     0.145      0.930
H16   -0.610  -2.341  1.345   -0.565     -0.087     -0.247
H17   -1.735  -0.638  -0.457  -4.151     -1.743     -0.892
H18   0.524   3.435   -1.298  -1.186     0.054      -3.301
H19   -0.749  3.651   -2.690  -1.712     3.127      -2.499
H20   0.762   2.439   -2.820  -1.104     1.129      -0.790
H21   -2.203  2.163   -3.050  -2.627     3.661      -2.961
H22   -2.544  0.862   -1.886  0.961      0.878      -1.642
H23   -1.231  0.681   -3.257  -0.974     1.268      1.139
H24   1.880   0.311   1.195   2.312      -1.278     2.364

O=[N+]([O-])/N=C\C=C\c1ccc([N+](=O)[O-])cc1

Energy above the relaxed shape: 1.438 eV

atom  x (Å)   y (Å)   z (Å)   Fx (eV/Å)  Fy (eV/Å)  Fz (eV/Å)
O1    1.426   -4.519  -1.357  -0.007     -0.004     0.009
N2    0.241   -4.355  -1.551  0.013      0.020      -0.017
O3    -0.682  -4.753  -0.875  -0.005     -0.012     0.011
N4    -0.110  -3.671  -2.763  0.005      -0.034     -0.004
C5    -0.236  -2.406  -2.595  -0.009     0.027      -0.028
C6    -0.069  -1.648  -1.373  0.007      0.050      0.038
C7    -0.254  -0.316  -1.377  -0.047     0.058      -0.132
C8    -0.129  0.582   -0.232  -0.109     -0.487     -0.847
C9    -0.344  1.949   -0.433  -0.014     0.018      -0.058
C10   -0.240  2.853   0.614   -0.172     0.874      -0.292
C11   0.085   2.368   1.868   -1.025     4.379      -2.291
N12   0.205   3.314   2.985   0.133      -0.425     0.350
O13   0.504   2.861   4.078   -0.017     -0.016     -0.066
O14   -0.002  4.494   2.747   -0.011     -0.129     -0.118
C15   0.256   1.084   1.910   2.805      -3.219     11.462
C16   0.196   0.129   1.054   -0.706     -2.512     -4.882
H17   -0.501  -1.863  -3.497  0.002      -0.007     0.019
H18   0.204   -2.180  -0.471  -0.003     -0.008     -0.001
H19   -0.525  0.158   -2.316  0.002      -0.023     -0.020
H20   -0.596  2.307   -1.423  0.002      -0.009     0.021
H21   -0.402  3.910   0.473   -0.035     0.047      -0.136
H22   0.556   0.688   3.103   -0.847     1.203      -3.333
H23   0.365   -0.922  1.236   0.039      0.211      0.317

C=CO[C@H](N)/C=C/C(=O)OC

Energy above the relaxed shape: 5.328 eV

atom  x (Å)   y (Å)   z (Å)   Fx (eV/Å)  Fy (eV/Å)  Fz (eV/Å)
C1    2.094   3.432   -0.509  -4.909     -9.345     1.201
C2    1.677   2.662   0.607   0.606      5.135      -1.726
O3    0.694   1.783   0.575   -0.451     0.500      2.784
C4    0.252   1.364   -0.645  7.537      -12.310    2.703
N5    -0.673  1.883   -1.340  -3.704     6.639      -2.354
C6    -0.159  -0.169  -0.359  0.317      0.733      1.518
C7    -0.075  -0.777  0.862   -3.522     -3.597     -5.941
C8    -0.719  -2.235  1.028   4.270      2.359      8.444
O9    -0.574  -2.663  2.299   -1.548     0.998      -6.383
O10   -1.127  -2.876  0.012   0.486      3.035      -2.214
C11   -1.527  -4.119  0.123   -1.324     -6.876     4.148
H12   1.781   3.188   -1.503  0.075      -0.137     -0.347
H13   2.498   4.244   -0.343  4.485      7.512      1.557
H14   1.820   3.169   1.611   0.080      -1.321     -1.076
H15   1.315   0.975   -1.093  -2.210     1.828      -0.631
H16   -1.553  1.912   -0.782  0.719      0.056      -0.716
H17   -0.232  2.844   -1.276  -2.059     0.079      -1.356
H18   -0.494  -0.717  -1.235  -0.092     0.058      0.127
H19   0.187   -0.353  1.715   1.227      1.719      3.550
H20   -2.373  -4.272  1.014   1.836      0.471      -2.682
H21   -0.706  -4.872  0.485   -0.884     1.736      -0.105
H22   -1.728  -4.609  -0.814  -0.936     0.728      -0.503

C#C/C=N\CCc1ccccc1

Energy above the relaxed shape: 1.453 eV

atom  x (Å)   y (Å)   z (Å)   Fx (eV/Å)  Fy (eV/Å)  Fz (eV/Å)
C1    -2.823  -0.743  -0.294  -3.926     -8.489     2.856
C2    -2.369  0.249   -0.625  4.856      8.957      -2.462
C3    -1.691  1.586   -0.894  2.277      -3.462     -3.170
N4    -0.620  1.783   -1.683  -3.236     -0.344     3.099
C5    0.111   0.638   -2.149  -2.000     -2.258     -0.252
C6    1.378   0.457   -1.342  1.416      -1.353     -3.031
C7    1.086   -0.055  -0.009  0.040      0.398      1.193
C8    0.918   0.862   1.032   -0.302     0.687      1.780
C9    0.592   0.465   2.362   0.072      -2.478     -4.179
C10   0.357   -0.932  2.558   0.989      3.609      1.550
C11   0.582   -1.812  1.568   0.124      -0.147     -2.306
C12   0.904   -1.402  0.251   -0.075     0.314      1.328
H13   -3.247  -1.702  0.051   0.549      1.336      -0.552
H14   -2.271  2.374   -0.591  -0.834     2.114      0.766
H15   -0.484  -0.389  -2.183  0.825      1.975      0.422
H16   0.265   0.871   -3.175  0.806      0.046      -0.928
H17   1.896   1.398   -1.434  0.324      0.392      0.736
H18   2.051   -0.280  -1.945  -1.149     1.008      1.074
H19   1.029   1.941   0.840   0.075      -0.631     -0.073
H20   0.450   1.171   3.095   -0.220     1.337      1.650
H21   0.234   -1.117  3.599   -0.509     -1.151     0.451
H22   0.482   -2.837  1.728   -0.154     -1.510     0.377
H23   1.042   -2.128  -0.520  0.054      -0.349     -0.333

O=C1CCC[C@H]1[C@H]1CO1

Energy above the relaxed shape: 0.255 eV

atom  x (Å)   y (Å)   z (Å)   Fx (eV/Å)  Fy (eV/Å)  Fz (eV/Å)
O1    -2.018  1.055   -0.296  0.063      -0.062     0.016
C2    -0.886  0.735   -0.562  0.276      0.029      -0.013
C3    0.002   1.373   -1.618  0.107      -0.124     0.253
C4    1.222   0.458   -1.698  0.430      -0.627     0.226
C5    1.399   -0.169  -0.269  -3.501     5.094      -0.225
C6    -0.098  -0.378  0.132   0.654      -0.502     -0.017
C7    -0.366  -0.454  1.600   -0.020     -0.026     0.015
C8    -1.413  -1.312  2.139   -0.031     -0.002     0.037
O9    -0.035  -1.694  2.232   0.001      0.013      -0.016
H10   -0.543  1.517   -2.549  0.050      -0.039     -0.001
H11   0.278   2.362   -1.244  -0.006     -0.004     0.004
H12   1.030   -0.362  -2.393  -0.017     0.056      -0.105
H13   2.120   0.971   -2.034  -0.022     0.001      -0.012
H14   1.767   0.668   0.385   0.057      -0.877     -0.360
H15   1.983   -0.979  -0.206  2.062      -2.941     0.186
H16   -0.425  -1.319  -0.327  -0.124     0.005      0.029
H17   -0.078  0.420   2.176   0.002      0.000      -0.008
H18   -2.008  -1.905  1.456   0.009      0.008      0.006
H19   -1.881  -1.060  3.082   0.009      -0.002     -0.017

N#CCC1=CCC[C@H]1N

Energy above the relaxed shape: 8.953 eV

atom  x (Å)   y (Å)   z (Å)   Fx (eV/Å)  Fy (eV/Å)  Fz (eV/Å)
N1    -3.870  0.771   1.031   -7.879     -2.883     4.097
C2    -2.927  1.170   0.643   9.682      2.052      -7.790
C3    -1.759  1.279   -0.580  2.757      -1.824     13.134
C4    -0.406  0.235   -0.005  -5.675     -2.049     4.182
C5    -0.373  -0.712  1.090   -10.995    6.765      -1.646
C6    0.841   -1.051  1.477   4.059      -10.094    -4.609
C7    1.635   -0.918  -0.034  0.384      5.279      7.954
C8    0.917   0.289   -0.366  1.192      0.945      -8.637
N9    0.888   0.297   -2.063  2.237      16.280     4.971
H10   -1.912  0.982   -1.447  -2.357     -2.114     -7.694
H11   -1.347  2.164   -0.290  1.083      2.715      -0.694
H12   -1.371  -0.652  1.793   2.514      -0.847     -1.673
H13   0.824   -2.270  1.679   0.377      2.715      0.073
H14   1.393   -0.650  2.152   2.993      2.985      4.520
H15   1.525   -1.709  -0.559  -1.074     -5.019     -3.642
H16   2.632   -0.654  0.178   1.466      -0.257     -0.012
H17   1.298   1.248   -0.346  1.615      1.851      1.246
H18   0.665   -0.479  -2.152  -3.980     -16.349    -2.967
H19   1.774   0.586   -2.339  1.597      -0.153     -0.814

C=C(C)CC(=S)OCC(C)C

Energy above the relaxed shape: 10.198 eV

atom  x (Å)   y (Å)   z (Å)   Fx (eV/Å)  Fy (eV/Å)  Fz (eV/Å)
C1    0.507   0.090   -3.027  23.612     -1.351     11.986
C2    1.200   -0.964  -2.135  -2.215     2.943      -4.219
C3    2.731   -1.074  -1.990  -2.892     6.676      3.789
C4    0.317   -2.064  -1.545  2.710      2.317      3.491
C5    0.357   -1.841  0.095   -2.908     3.454      -3.703
S6    1.010   -2.641  1.305   0.184      -0.226     0.013
O7    -0.444  -0.576  0.148   2.146      -3.747     1.123
C8    -0.601  -0.228  1.536   -4.505     0.312      -2.006
C9    -1.633  0.949   1.458   9.439      3.436      2.764
C10   -2.052  1.438   2.758   6.521      -7.102     4.935
C11   -0.744  2.193   0.684   -7.040     -1.675     -3.434
H12   -0.224  -0.154  -3.185  -24.484    -6.844     -5.272
H13   1.101   0.643   -3.532  3.476      3.931      -3.276
H14   3.062   -2.034  -2.182  1.245      -1.526     -0.296
H15   3.146   -0.076  -2.482  -0.251     -2.772     0.581
H16   2.754   -0.682  -0.718  0.758      -1.746     -3.343
H17   -0.677  -1.994  -1.873  -1.156     -0.357     -0.353
H18   0.851   -2.956  -1.553  0.318      -2.037     -1.037
H19   0.386   -0.094  1.856   0.905      0.651      1.573
H20   -1.220  -1.031  1.982   1.132      -0.019     0.446
H21   -2.275  0.834   0.775   -5.318     -1.716     -4.771
H22   -2.596  2.220   2.792   -3.392     5.550      0.436
H23   -2.400  0.636   3.503   -0.571     0.798      -1.515
H24   -0.915  1.462   3.483   -3.047     1.055      -2.151
H25   -1.501  3.192   0.547   2.118      -2.887     -0.068
H26   -0.346  1.701   -0.286  -1.503     1.087      0.878
H27   0.103   2.515   1.021   4.715      1.792      3.424